Tautomeric equilibria (calculated, isolated molecules, 298.15 K, ±0.018 eV)

tautomer A: tautomer B | ΔH (A to B) (eV) | ΔG (A to B) (eV)
Oc1cc(C2CC2)no1: O=C1CC(C2CC2)=NO1 | -0.252 | -0.258
Oc1cc(C2CC2)no1: O=c1cc(C2CC2)[nH]o1 | -0.027 | -0.024